Bond dissociation enthalpy by substituent, calculated (gas phase, 298.15 K, machine-learned potential, ±2 kJ/mol)

| substituent | molecule | product | bond dissociation enthalpy (kJ/mol) |
| --- | --- | --- | --- |
| cyclopropyl | CP(C)CC(=O)C(=O)CC1CC1 | CP(C)[CH]C(=O)C(=O)CC1CC1 + [H] | 368 |
| H | CC(=O)C(=O)CP(C)C | CC(=O)C(=O)[CH]P(C)C + [H] | 365 |
| chloromethyl | CP(C)CC(=O)C(=O)CCCl | CP(C)[CH]C(=O)C(=O)CCCl + [H] | 362 |
| trifluoromethoxy | CP(C)CC(=O)C(=O)COC(F)(F)F | CP(C)[CH]C(=O)C(=O)COC(F)(F)F + [H] | 362 |
| mercapto | CP(C)CC(=O)C(=O)CS | CP(C)[CH]C(=O)C(=O)CS + [H] | 362 |
| nitro | CP(C)CC(=O)C(=O)C[N+](=O)[O-] | CP(C)[CH]C(=O)C(=O)C[N+](=O)[O-] + [H] | 362 |

| substituent | molecule | product | bond dissociation enthalpy (kJ/mol) |
| --- | --- | --- | --- |
| nitro | COCOC(=O)c1cccc([N+](=O)[O-])c1 | COC[O] + O=[C]c1cccc([N+](=O)[O-])c1 | 411 |
| H | COCOC(=O)c1ccccc1 | COC[O] + O=[C]c1ccccc1 | 406 |
| acetyl | COCOC(=O)c1cccc(C(C)=O)c1 | COC[O] + CC(=O)c1cccc([C]=O)c1 | 408 |
| hydroxy | COCOC(=O)c1cccc(O)c1 | COC[O] + O=[C]c1cccc(O)c1 | 407 |
| methoxycarbonyl | COCOC(=O)c1cccc(C(=O)OC)c1 | COC[O] + COC(=O)c1cccc([C]=O)c1 | 408 |
| trifluoromethyl | COCOC(=O)c1cccc(C(F)(F)F)c1 | COC[O] + O=[C]c1cccc(C(F)(F)F)c1 | 409 |
| isopropyl | COCOC(=O)c1cccc(C(C)C)c1 | COC[O] + CC(C)c1cccc([C]=O)c1 | 406 |
| acetoxy | COCOC(=O)c1cccc(OC(C)=O)c1 | COC[O] + CC(=O)Oc1cccc([C]=O)c1 | 407 |
| cyano | COCOC(=O)c1cccc(C#N)c1 | COC[O] + N#Cc1cccc([C]=O)c1 | 410 |
| amino | COCOC(=O)c1cccc(N)c1 | COC[O] + Nc1cccc([C]=O)c1 | 406 |
| acetamido | COCOC(=O)c1cccc(NC(C)=O)c1 | COC[O] + CC(=O)Nc1cccc([C]=O)c1 | 407 |
| vinyl | C=Cc1cccc(C(=O)OCOC)c1 | C=Cc1cccc([C]=O)c1 + COC[O] | 407 |
| hydroxymethyl | COCOC(=O)c1cccc(CO)c1 | COC[O] + O=[C]c1cccc(CO)c1 | 405 |
| formyl | COCOC(=O)c1cccc(C=O)c1 | COC[O] + O=[C]c1cccc(C=O)c1 | 407 |
| aminomethyl | COCOC(=O)c1cccc(CN)c1 | COC[O] + NCc1cccc([C]=O)c1 | 404 |
| methyl | COCOC(=O)c1cccc(C)c1 | COC[O] + Cc1cccc([C]=O)c1 | 406 |
| mercapto | COCOC(=O)c1cccc(S)c1 | COC[O] + O=[C]c1cccc(S)c1 | 407 |
| carbamoyl | COCOC(=O)c1cccc(C(N)=O)c1 | COC[O] + NC(=O)c1cccc([C]=O)c1 | 408 |
| methylsulfonyl | COCOC(=O)c1cccc(S(C)(=O)=O)c1 | COC[O] + CS(=O)(=O)c1cccc([C]=O)c1 | 410 |
| fluoro | COCOC(=O)c1cccc(F)c1 | COC[O] + O=[C]c1cccc(F)c1 | 408 |

| substituent | molecule | product | bond dissociation enthalpy (kJ/mol) |
| --- | --- | --- | --- |
| aminomethyl | N#Cc1cnc(CN)nc1 | N#Cc1[c]nc(CN)nc1 + [H] | 450 |
| ethyl | CCc1ncc(C#N)cn1 | CCc1n[c]c(C#N)cn1 + [H] | 450 |
| benzyl | N#Cc1cnc(Cc2ccccc2)nc1 | N#Cc1[c]nc(Cc2ccccc2)nc1 + [H] | 450 |
| ethynyl | C#Cc1ncc(C#N)cn1 | C#Cc1n[c]c(C#N)cn1 + [H] | 452 |
| acetamido | CC(=O)Nc1ncc(C#N)cn1 | CC(=O)Nc1n[c]c(C#N)cn1 + [H] | 453 |
| isopropyl | CC(C)c1ncc(C#N)cn1 | CC(C)c1n[c]c(C#N)cn1 + [H] | 449 |
| amino | N#Cc1cnc(N)nc1 | N#Cc1[c]nc(N)nc1 + [H] | 451 |
| methoxy | COc1ncc(C#N)cn1 | COc1n[c]c(C#N)cn1 + [H] | 451 |
| mercapto | N#Cc1cnc(S)nc1 | N#Cc1[c]nc(S)nc1 + [H] | 453 |
| carbamoyl | N#Cc1cnc(C(N)=O)nc1 | N#Cc1[c]nc(C(N)=O)nc1 + [H] | 452 |
| formyl | N#Cc1cnc(C=O)nc1 | N#Cc1[c]nc(C=O)nc1 + [H] | 453 |
| bromo | N#Cc1cnc(Br)nc1 | N#Cc1[c]nc(Br)nc1 + [H] | 456 |
| acetyl | CC(=O)c1ncc(C#N)cn1 | CC(=O)c1n[c]c(C#N)cn1 + [H] | 451 |
| dimethylamino | CN(C)c1ncc(C#N)cn1 | CN(C)c1n[c]c(C#N)cn1 + [H] | 446 |
| fluoro | N#Cc1cnc(F)nc1 | N#Cc1[c]nc(F)nc1 + [H] | 458 |
| chloro | N#Cc1cnc(Cl)nc1 | N#Cc1[c]nc(Cl)nc1 + [H] | 456 |
| H | N#Cc1cncnc1 | N#Cc1[c]ncnc1 + [H] | 452 |
| acetoxy | CC(=O)Oc1ncc(C#N)cn1 | CC(=O)Oc1n[c]c(C#N)cn1 + [H] | 456 |
| methylthio | CSc1ncc(C#N)cn1 | CSc1n[c]c(C#N)cn1 + [H] | 451 |
| nitro | N#Cc1cnc([N+](=O)[O-])nc1 | N#Cc1[c]nc([N+](=O)[O-])nc1 + [H] | 459 |